Proton affinities, calculated (gas phase, 298.15 K, ±0.02 eV):

O=C(O)PCOC(F)(F)F:

{"ion_formed": "OC(=[OH+])PCOC(F)(F)F", "atom": "O", "proton_affinity_ev": 8.223}
{"ion_formed": "O=C(O)[PH2+]COC(F)(F)F", "atom": "P", "proton_affinity_ev": 8.127}

O=CCPC1CC1:

{"ion_formed": "O=CC[PH2+]C1CC1", "atom": "P", "proton_affinity_ev": 9.362}
{"ion_formed": "[OH+]=CCPC1CC1", "atom": "O", "proton_affinity_ev": 8.621}